Calculated bond dissociation enthalpies (isolated molecules, 298.15 K, machine-learned potential, ±0.4 kcal/mol)

CS(=O)(=O)C1C=C1

| bond | radicals formed | bond dissociation enthalpy (kcal/mol) |
| --- | --- | --- |
| C-H | CS(=O)(=O)C1[C]=C1 + [H] (hydrogen atom) | 112.2 |
| C-H | [CH2]S(=O)(=O)C1C=C1 + [H] (hydrogen atom) | 104.5 |
| C-H | CS(=O)(=O)[C]1C=C1 + [H] (hydrogen atom) | 100.0 |
| C-S | C[S](=O)=O + [CH]1C=C1 | 74.1 |
| C-S | [CH3] (methyl radical) + O=[S](=O)C1C=C1 | 70.8 |

CS(=O)C1=CC1

| bond | radicals formed | bond dissociation enthalpy (kcal/mol) |
| --- | --- | --- |
| C-H | CS(=O)C1=[C]C1 + [H] (hydrogen atom) | 110.2 |
| C-H | [CH2]S(=O)C1=CC1 + [H] (hydrogen atom) | 102.4 |
| C-H | CS(=O)C1=C[CH]1 + [H] (hydrogen atom) | 93.6 |
| C-S | C[S]=O + [C]1=CC1 | 61.1 |
| C-S | [CH3] (methyl radical) + O=[S]C1=CC1 | 49.8 |

CS(=O)C1=CC1C(F)F

| bond | radicals formed | bond dissociation enthalpy (kcal/mol) |
| --- | --- | --- |
| C-F | CS(=O)C1=CC1[CH]F + [F] (fluorine atom) | 118.6 |
| C-H | CS(=O)C1=[C]C1C(F)F + [H] (hydrogen atom) | 112.4 |
| C-H | [CH2]S(=O)C1=CC1C(F)F + [H] (hydrogen atom) | 102.5 |
| C-H | CS(=O)C1=C[C]1C(F)F + [H] (hydrogen atom) | 101.7 |
| C-H | CS(=O)C1=CC1[C](F)F + [H] (hydrogen atom) | 101.0 |
| C-C | CS(=O)C1=C[CH]1 + F[CH]F | 89.9 |
| C-S | C[S]=O + FC(F)C1[C]=C1 | 62.6 |
| C-S | [CH3] (methyl radical) + O=[S]C1=CC1C(F)F | 51.3 |

CSC1=CC1

| bond | radicals formed | bond dissociation enthalpy (kcal/mol) |
| --- | --- | --- |
| C-H | CSC1=[C]C1 + [H] (hydrogen atom) | 110.3 |
| C-H | CSC1=C[CH]1 + [H] (hydrogen atom) | 98.4 |
| C-H | [CH2]SC1=CC1 + [H] (hydrogen atom) | 95.3 |
| C-S | C[S] + [C]1=CC1 | 87.2 |
| C-S | [CH3] (methyl radical) + [S]C1=CC1 | 67.8 |